Heats of reaction (calculated, gas phase, 298.15 K, ±3 kJ/mol)

reaction: ΔH (kJ/mol)
- acetic anhydride, CC(=O)OC(C)=O + chlorine, ClCl → CC(=O)OC(=O)CCl + hydrogen chloride, Cl: -99
- acetic anhydride, CC(=O)OC(C)=O + methane, C → ethane, CC + CC(=O)OC=O: 31
- acetic anhydride, CC(=O)OC(C)=O + water, O → 2 acetic acid, CC(=O)O: -45
- CC(=O)OCC(=O)C(C)=O + methanol, CO → COC(O)(COC(C)=O)C(C)=O: -57
- CC(=O)OCC(=O)C(C)=O + hydrogen, [H][H] → CC(=O)OCC(=O)C(C)O: -78
- CC(=O)OCC(=O)C(C)=O + chlorine, ClCl → CC(=O)OC(Cl)C(=O)C(C)=O + hydrogen chloride, Cl: -105
- CC(=O)OCC(=O)C(C)=O + hydrogen, [H][H] → CC(=O)OCC(O)C(C)=O: -89
- CC(=O)OCC(=O)C(C)=O + water, O → CC(=O)OCC(=O)C(C)(O)O: -33
- CC(=O)OCC(=O)C(C)=O + hydroxylamine, NO → CC(=O)OCC(=O)C(C)=NO + water, O: -64
- CC(=O)OCC(=O)C(C)=O + methylamine, CN → CN=C(COC(C)=O)C(C)=O + water, O: -16
- CC(=O)OCC(=O)C(C)=O + water, O → CC(=O)OCC(O)(O)C(C)=O: -42